Reaction enthalpies from bond strengths, calculated (gas phase, 298.15 K, bond dissociation enthalpies in kJ/mol, from a machine-learned potential, ±2 kJ/mol)

COCC(N)(C#N)CF + CCl (chloromethane) -> CC(N)(C#N)CF + COCCl; broken C-C in COCC(N)(C#N)CF 293, C-Cl in CCl (chloromethane) 350; formed C-C in CC(N)(C#N)CF 313, C-Cl in COCCl 349; ΔH 643 - 662 = -19 kJ/mol

COCC(N)(C#N)CSC + [H][H] (hydrogen) -> CO (methanol) + CSCC(C)(N)C#N; broken O-C in COCC(N)(C#N)CSC 364, H-H in [H][H] (hydrogen) 435; formed O-H in CO (methanol) 438, C-H in CSCC(C)(N)C#N 438; ΔH 799 - 876 = -77 kJ/mol

COCC(N)(C#N)Cc1ccc(N)cc1 + [H][H] (hydrogen) -> COCC(N)C#N + Cc1ccc(N)cc1; broken C-C in COCC(N)(C#N)Cc1ccc(N)cc1 263, H-H in [H][H] (hydrogen) 435; formed C-H in COCC(N)C#N 346, C-H in Cc1ccc(N)cc1 369; ΔH 698 - 715 = -17 kJ/mol